Reaction energies, computed (gas phase, 298.15 K, ±0.03 eV):

{"reaction": "COC(=N)Cc1cccs1 + C (methane) = COC(C)=N + Cc1cccs1 (2-methylthiophene)", "type": "exchange of groups with methane", "delta_h_ev": 0.106, "gibbs_energy_of_reaction_ev": -0.015}
{"reaction": "COC(=N)Cc1cccs1 + C (methane) = CCc1cccs1 (2-ethylthiophene) + COC=N", "type": "exchange of groups with methane", "delta_h_ev": 0.361, "gibbs_energy_of_reaction_ev": 0.264}
{"reaction": "O=C=C(CCl)CCc1ccccc1 + ClCl (chlorine) = O=C=C(CCl)CCc1ccccc1Cl + Cl (hydrogen chloride)", "type": "chlorination of the aromatic ring", "delta_h_ev": -1.319, "gibbs_energy_of_reaction_ev": -1.280}
{"reaction": "O=C=C(CCl)CCc1ccccc1 + O[N+](=O)[O-] (nitric acid) = O=C=C(CCl)CCc1ccccc1[N+](=O)[O-] + O (water)", "type": "nitration of the aromatic ring with nitric acid", "delta_h_ev": -1.214, "gibbs_energy_of_reaction_ev": -1.135}
{"reaction": "CCc1cccnc1C(=O)O + O[N+](=O)[O-] (nitric acid) = CCc1c([N+](=O)[O-])ccnc1C(=O)O + O (water)", "type": "nitration of the aromatic ring with nitric acid", "delta_h_ev": -1.011, "gibbs_energy_of_reaction_ev": -0.947}
{"reaction": "CCc1cccnc1C(=O)O + O[N+](=O)[O-] (nitric acid) = CCc1ccc([N+](=O)[O-])nc1C(=O)O + O (water)", "type": "nitration of the aromatic ring with nitric acid", "delta_h_ev": -1.185, "gibbs_energy_of_reaction_ev": -1.129}